Bond lengths and angles, calculated (gas phase, atoms numbered as in the SMILES, hydrogens last)

C[Si](C)(C)[C@@H]1CCC[C@@H]1Cl

| bond | length (Å) |
| --- | --- |
| C1-Si2 | 1.868 |
| Si2-C3 | 1.871 |
| Si2-C4 | 1.867 |
| Si2-C5 | 1.889 |
| C5-C6 | 1.543 |
| C6-C7 | 1.550 |
| C7-C8 | 1.537 |
| C8-C9 | 1.521 |
| C9-Cl10 | 1.811 |
| C9-C5 | 1.524 |
| C1-H11 | 1.091 |
| C1-H12 | 1.092 |
| C1-H13 | 1.091 |
| C3-H14 | 1.091 |
| C3-H15 | 1.091 |
| C3-H16 | 1.091 |
| C4-H17 | 1.089 |
| C4-H18 | 1.092 |
| C4-H19 | 1.091 |
| C5-H20 | 1.100 |
| C6-H21 | 1.089 |
| C6-H22 | 1.089 |
| C7-H23 | 1.088 |
| C7-H24 | 1.088 |
| C8-H25 | 1.087 |
| C8-H26 | 1.092 |
| C9-H27 | 1.086 |

| angle | value (degrees) |
| --- | --- |
| C1-Si2-C3 | 109.8 |
| C1-Si2-C4 | 110.3 |
| C1-Si2-C5 | 108.7 |
| C3-Si2-C4 | 108.7 |
| C3-Si2-C5 | 106.5 |
| C4-Si2-C5 | 112.8 |
| Si2-C5-C6 | 116.7 |
| Si2-C5-C9 | 118.9 |
| C6-C5-C9 | 103.5 |
| C5-C6-C7 | 106.0 |
| C6-C7-C8 | 105.8 |
| C7-C8-C9 | 104.5 |
| C8-C9-Cl10 | 109.0 |
| C8-C9-C5 | 103.7 |

C[Si](C)(C)[C@@H]1CCC[C@H]1Cl

| bond | length (Å) |
| --- | --- |
| C1-Si2 | 1.868 |
| Si2-C3 | 1.868 |
| Si2-C4 | 1.872 |
| Si2-C5 | 1.883 |
| C5-C6 | 1.553 |
| C6-C7 | 1.531 |
| C7-C8 | 1.524 |
| C8-C9 | 1.523 |
| C9-Cl10 | 1.810 |
| C9-C5 | 1.542 |
| C1-H11 | 1.091 |
| C1-H12 | 1.091 |
| C1-H13 | 1.091 |
| C3-H14 | 1.091 |
| C3-H15 | 1.091 |
| C3-H16 | 1.091 |
| C4-H17 | 1.091 |
| C4-H18 | 1.091 |
| C4-H19 | 1.091 |
| C5-H20 | 1.091 |
| C6-H21 | 1.094 |
| C6-H22 | 1.088 |
| C7-H23 | 1.089 |
| C7-H24 | 1.090 |
| C8-H25 | 1.094 |
| C8-H26 | 1.087 |
| C9-H27 | 1.087 |

| angle | value (degrees) |
| --- | --- |
| C1-Si2-C3 | 110.1 |
| C1-Si2-C4 | 109.9 |
| C1-Si2-C5 | 108.6 |
| C3-Si2-C4 | 109.6 |
| C3-Si2-C5 | 109.2 |
| C4-Si2-C5 | 109.4 |
| Si2-C5-C6 | 113.6 |
| Si2-C5-C9 | 112.3 |
| C6-C5-C9 | 105.4 |
| C5-C6-C7 | 105.3 |
| C6-C7-C8 | 102.5 |
| C7-C8-C9 | 103.3 |
| C8-C9-Cl10 | 109.6 |
| C8-C9-C5 | 105.3 |

O=C(N[C@@H]1CCc2ccccc2C1)N[C@@]12CCOC[C@H]1SCN2

| bond | length (Å) |
| --- | --- |
| O1=C2 | 1.224 |
| C2-N3 | 1.369 |
| N3-C4 | 1.456 |
| C4-C5 | 1.519 |
| C5-C6 | 1.523 |
| C6-C7 | 1.510 |
| C7:C8 | 1.397 |
| C8:C9 | 1.386 |
| C9:C10 | 1.392 |
| C10:C11 | 1.387 |
| C11:C12 | 1.397 |
| C12-C13 | 1.509 |
| C2-N14 | 1.378 |
| N14-C15 | 1.473 |
| C15-C16 | 1.522 |
| C16-C17 | 1.526 |
| C17-O18 | 1.424 |
| O18-C19 | 1.417 |
| C19-C20 | 1.516 |
| C20-S21 | 1.812 |
| S21-C22 | 1.843 |
| C22-N23 | 1.464 |
| C13-C4 | 1.522 |
| C20-C15 | 1.524 |
| C12:C7 | 1.397 |
| N23-C15 | 1.449 |
| N3-H24 | 1.005 |
| C4-H25 | 1.094 |
| C5-H26 | 1.092 |
| C5-H27 | 1.094 |
| C6-H28 | 1.094 |
| C6-H29 | 1.091 |
| C8-H30 | 1.083 |
| C9-H31 | 1.081 |
| C10-H32 | 1.081 |
| C11-H33 | 1.083 |
| C13-H34 | 1.090 |
| C13-H35 | 1.095 |
| N14-H36 | 1.011 |
| C16-H37 | 1.089 |
| C16-H38 | 1.090 |
| C17-H39 | 1.087 |
| C17-H40 | 1.094 |
| C19-H41 | 1.087 |
| C19-H42 | 1.095 |
| C20-H43 | 1.089 |
| C22-H44 | 1.093 |
| C22-H45 | 1.086 |
| N23-H46 | 1.015 |

| angle | value (degrees) |
| --- | --- |
| O1-C2-N3 | 122.4 |
| O1-C2-N14 | 123.2 |
| N3-C2-N14 | 114.4 |
| C2-N3-C4 | 119.8 |
| N3-C4-C5 | 109.9 |
| N3-C4-C13 | 110.9 |
| C5-C4-C13 | 109.4 |
| C4-C5-C6 | 109.8 |
| C5-C6-C7 | 113.1 |
| C6-C7-C8 | 119.3 |
| C6-C7-C12 | 121.4 |
| C8-C7-C12 | 119.2 |
| C7-C8-C9 | 121.3 |
| C8-C9-C10 | 119.5 |

O=C(N[C@@H]1CCc2ccccc2C1)N[C@]12CCOC[C@@H]1SCN2

| bond | length (Å) |
| --- | --- |
| O1=C2 | 1.221 |
| C2-N3 | 1.366 |
| N3-C4 | 1.459 |
| C4-C5 | 1.525 |
| C5-C6 | 1.523 |
| C6-C7 | 1.510 |
| C7:C8 | 1.398 |
| C8:C9 | 1.386 |
| C9:C10 | 1.392 |
| C10:C11 | 1.386 |
| C11:C12 | 1.398 |
| C12-C13 | 1.509 |
| C2-N14 | 1.383 |
| N14-C15 | 1.443 |
| C15-C16 | 1.525 |
| C16-C17 | 1.528 |
| C17-O18 | 1.422 |
| O18-C19 | 1.417 |
| C19-C20 | 1.518 |
| C20-S21 | 1.806 |
| S21-C22 | 1.868 |
| C22-N23 | 1.455 |
| C13-C4 | 1.523 |
| C20-C15 | 1.535 |
| C12:C7 | 1.398 |
| N23-C15 | 1.468 |
| N3-H24 | 1.011 |
| C4-H25 | 1.094 |
| C5-H26 | 1.089 |
| C5-H27 | 1.092 |
| C6-H28 | 1.091 |
| C6-H29 | 1.095 |
| C8-H30 | 1.083 |
| C9-H31 | 1.081 |
| C10-H32 | 1.081 |
| C11-H33 | 1.083 |
| C13-H34 | 1.091 |
| C13-H35 | 1.092 |
| N14-H36 | 1.005 |
| C16-H37 | 1.092 |
| C16-H38 | 1.090 |
| C17-H39 | 1.094 |
| C17-H40 | 1.087 |
| C19-H41 | 1.087 |
| C19-H42 | 1.095 |
| C20-H43 | 1.092 |
| C22-H44 | 1.086 |
| C22-H45 | 1.085 |
| N23-H46 | 1.014 |

| angle | value (degrees) |
| --- | --- |
| O1-C2-N3 | 124.7 |
| O1-C2-N14 | 120.3 |
| N3-C2-N14 | 115.0 |
| C2-N3-C4 | 121.9 |
| N3-C4-C5 | 114.4 |
| N3-C4-C13 | 111.1 |
| C5-C4-C13 | 109.9 |
| C4-C5-C6 | 109.3 |
| C5-C6-C7 | 112.7 |
| C6-C7-C8 | 119.5 |
| C6-C7-C12 | 121.3 |
| C8-C7-C12 | 119.1 |
| C7-C8-C9 | 121.4 |
| C8-C9-C10 | 119.5 |

O=[N+]([O-])[C@@H](CO)Cc1ccco1

| bond | length (Å) |
| --- | --- |
| O1=N2 | 1.217 |
| N2-O3 | 1.227 |
| N2-C4 | 1.505 |
| C4-C5 | 1.520 |
| C5-O6 | 1.408 |
| C4-C7 | 1.531 |
| C7-C8 | 1.482 |
| C8:C9 | 1.356 |
| C9:C10 | 1.433 |
| C10:C11 | 1.354 |
| C11:O12 | 1.362 |
| O12:C8 | 1.365 |
| C4-H13 | 1.088 |
| C5-H14 | 1.093 |
| C5-H15 | 1.089 |
| O6-H16 | 0.962 |
| C7-H17 | 1.090 |
| C7-H18 | 1.088 |
| C9-H19 | 1.076 |
| C10-H20 | 1.075 |
| C11-H21 | 1.074 |

| angle | value (degrees) |
| --- | --- |
| O1-N2-O3 | 124.7 |
| O1-N2-C4 | 117.1 |
| O3-N2-C4 | 118.2 |
| N2-C4-C5 | 110.8 |
| N2-C4-C7 | 107.1 |
| C5-C4-C7 | 113.6 |
| C4-C5-O6 | 113.6 |
| C4-C7-C8 | 110.9 |
| C7-C8-C9 | 133.4 |
| C7-C8-O12 | 116.4 |
| C9-C8-O12 | 110.2 |
| C8-C9-C10 | 106.3 |
| C9-C10-C11 | 106.0 |
| C10-C11-O12 | 110.6 |

CC(C)C(=O)CC(=O)CCl

| bond | length (Å) |
| --- | --- |
| C1-C2 | 1.533 |
| C2-C3 | 1.520 |
| C2-C4 | 1.514 |
| C4=O5 | 1.212 |
| C4-C6 | 1.519 |
| C6-C7 | 1.509 |
| C7=O8 | 1.208 |
| C7-C9 | 1.517 |
| C9-Cl10 | 1.782 |
| C1-H11 | 1.089 |
| C1-H12 | 1.089 |
| C1-H13 | 1.090 |
| C2-H14 | 1.094 |
| C3-H15 | 1.088 |
| C3-H16 | 1.089 |
| C3-H17 | 1.089 |
| C6-H18 | 1.091 |
| C6-H19 | 1.091 |
| C9-H20 | 1.084 |
| C9-H21 | 1.087 |

| angle | value (degrees) |
| --- | --- |
| C1-C2-C3 | 111.3 |
| C1-C2-C4 | 108.2 |
| C3-C2-C4 | 111.2 |
| C2-C4-O5 | 122.5 |
| C2-C4-C6 | 116.4 |
| O5-C4-C6 | 121.1 |
| C4-C6-C7 | 112.6 |
| C6-C7-O8 | 122.1 |
| C6-C7-C9 | 119.1 |
| O8-C7-C9 | 118.8 |
| C7-C9-Cl10 | 113.2 |